Bond dissociation enthalpies (calculated, gas phase, 298.15 K, some bonds left out, ±3 kJ/mol)

C#Cc1ccc(-c2ccc(C#N)cc2)[nH]1:

bond: radicals formed | bond dissociation enthalpy (kJ/mol)
- C-C: [C]#C + N#Cc1ccc(-c2cc[c][nH]2)cc1 | 619.1
- C-C: C#Cc1cc[c][nH]1 + N#Cc1cc[c]cc1 | 531.9
- C-C: C#Cc1ccc(-c2cc[c]cc2)[nH]1 + [C]#N | 561.5
- C-H: [C]#Cc1ccc(-c2ccc(C#N)cc2)[nH]1 + [H] | 508.4
- C-H: C#Cc1[c]cc(-c2ccc(C#N)cc2)[nH]1 + [H] | 503.8
- C-H: C#Cc1c[c]c(-c2ccc(C#N)cc2)[nH]1 + [H] | 499.3
- C-H: C#Cc1ccc(-c2[c]cc(C#N)cc2)[nH]1 + [H] | 469.3
- C-H: C#Cc1ccc(-c2c[c]c(C#N)cc2)[nH]1 + [H] | 478.8
- N-H: C#CC1=CC=C(c2ccc(C#N)cc2)[N]1 + [H] | 366.6

C=Cc1snnc1OC=CCC(=O)C12OCCCCC1CCCS2:

- C-C: [CH]=C + O=C(CC=COc1[c]snn1)C12OCCCCC1CCCS2 | 532.2
- C-O: C=Cc1[c]nns1 + [O]C=CCC(=O)C12OCCCCC1CCCS2 | 346.3
- C-O: C=Cc1snnc1[O] + [CH]=CCC(=O)C12OCCCCC1CCCS2 | 317.0
- C-C: [CH]=COc1nnsc1C=C + [CH2]C(=O)C12OCCCCC1CCCS2 | 419.4
- C-C: [CH2]C=COc1nnsc1C=C + O=[C]C12OCCCCC1CCCS2 | 299.4
- C-C: C=Cc1snnc1OC=CC[C]=O + C1CCC2CCCS[C]2OC1 | 324.7
- C-H: [CH]=Cc1snnc1OC=CCC(=O)C12OCCCCC1CCCS2 + [H] | 482.9
- C-H: C=Cc1snnc1O[C]=CCC(=O)C12OCCCCC1CCCS2 + [H] | 477.1
- C-H: C=Cc1snnc1OC=[C]CC(=O)C12OCCCCC1CCCS2 + [H] | 471.1
- C-H: C=Cc1snnc1OC=C[CH]C(=O)C12OCCCCC1CCCS2 + [H] | 353.4
- C-H: C=Cc1snnc1OC=CCC(=O)C12O[CH]CCCC1CCCS2 + [H] | 428.2
- C-H: C=Cc1snnc1OC=CCC(=O)C12OC[CH]CCC1CCCS2 + [H] | 430.6
- C-H: C=Cc1snnc1OC=CCC(=O)C12OCC[CH]CC1CCCS2 + [H] | 427.1
- C-H: C=Cc1snnc1OC=CCC(=O)C12OCCC[CH]C1CCCS2 + [H] | 420.0
- C-H: C=Cc1snnc1OC=CCC(=O)C12OCCCC[C]1CCCS2 + [H] | 402.4
- C-H: C=Cc1snnc1OC=CCC(=O)C12OCCCCC1[CH]CCS2 + [H] | 427.7
- C-H: C=Cc1snnc1OC=CCC(=O)C12OCCCCC1C[CH]CS2 + [H] | 426.9
- C-H: C=Cc1snnc1OC=CCC(=O)C12OCCCCC1CC[CH]S2 + [H] | 406.8

CC(=O)Nc1cc(N)cc(C2CC2)c1:

- C-C: [CH3] + Nc1cc(N[C]=O)cc(C2CC2)c1 | 366.1
- C-N: C[C]=O + [NH]c1cc(N)cc(C2CC2)c1 | 348.5
- C-N: CC([NH])=O + Nc1c[c]cc(C2CC2)c1 | 460.4
- C-N: CC(=O)Nc1c[c]cc(C2CC2)c1 + [NH2] | 437.5
- C-C: CC(=O)Nc1c[c]cc(N)c1 + [CH]1CC1 | 471.1
- C-H: [CH2]C(=O)Nc1cc(N)cc(C2CC2)c1 + [H] | 409.0
- N-H: CC(=O)[N]c1cc(N)cc(C2CC2)c1 + [H] | 401.0
- C-H: CC(=O)Nc1[c]c(N)cc(C2CC2)c1 + [H] | 477.6
- N-H: CC(=O)Nc1cc([NH])cc(C2CC2)c1 + [H] | 382.3
- C-H: CC(=O)Nc1cc(N)[c]c(C2CC2)c1 + [H] | 474.8
- C-H: CC(=O)Nc1cc(N)cc([C]2CC2)c1 + [H] | 410.3
- C-H: CC(=O)Nc1cc(N)cc(C2[CH]C2)c1 + [H] | 452.2
- C-H: CC(=O)Nc1[c]c(C2CC2)cc(N)c1 + [H] | 475.6

Oc1ccccc1C1CC1:

- C-O: [OH] + [c]1ccccc1C1CC1 | 467.9
- C-C: Oc1[c]cccc1 + [CH]1CC1 | 477.3
- O-H: [O]c1ccccc1C1CC1 + [H] | 360.8
- C-H: Oc1[c]cccc1C1CC1 + [H] | 479.7
- C-H: Oc1c[c]ccc1C1CC1 + [H] | 471.7
- C-H: Oc1cc[c]cc1C1CC1 + [H] | 474.8
- C-H: Oc1ccc[c]c1C1CC1 + [H] | 471.6
- C-H: Oc1ccccc1[C]1CC1 + [H] | 405.5
- C-H: Oc1ccccc1C1[CH]C1 + [H] | 456.7

CC(=O)ON=CC=CCc1ccccc1:

- C-C: [CH3] + O=[C]ON=CC=CCc1ccccc1 | 386.0
- C-O: C[C]=O + [O]N=CC=CCc1ccccc1 | 306.3
- N-O: CC([O])=O + [N]=CC=CCc1ccccc1 | 218.2
- C-C: [CH]=NOC(C)=O + [CH]=CCc1ccccc1 | 473.1
- C-C: [CH]=CC=NOC(C)=O + [CH2]c1ccccc1 | 380.9
- C-C: [CH2]C=CC=NOC(C)=O + [c]1ccccc1 | 350.4
- C-H: [CH2]C(=O)ON=CC=CCc1ccccc1 + [H] | 413.1
- C-H: CC(=O)ON=[C]C=CCc1ccccc1 + [H] | 440.4
- C-H: CC(=O)ON=C[C]=CCc1ccccc1 + [H] | 442.1
- C-H: CC(=O)ON=CC=[C]Cc1ccccc1 + [H] | 455.9
- C-H: CC(=O)ON=CC=C[CH]c1ccccc1 + [H] | 326.9
- C-H: CC(=O)ON=CC=CCc1[c]cccc1 + [H] | 471.8
- C-H: CC(=O)ON=CC=CCc1c[c]ccc1 + [H] | 471.5
- C-H: CC(=O)ON=CC=CCc1cc[c]cc1 + [H] | 472.8

NNC1CCNCC1:

- N-N: [NH2] + [NH]C1CCNCC1 | 272.3
- C-N: [NH]N + [CH]1CCNCC1 | 283.8
- N-H: [NH]NC1CCNCC1 + [H] | 342.5
- N-H: N[N]C1CCNCC1 + [H] | 335.7
- C-H: NN[C]1CCNCC1 + [H] | 384.2
- C-H: NNC1[CH]CNCC1 + [H] | 421.5
- C-H: NNC1C[CH]NCC1 + [H] | 384.0
- N-H: NNC1CC[N]CC1 + [H] | 399.8

Clc1cc2cccc(Cc3ccccc3)c2[nH]1:

- C-Cl: [Cl] + [c]1cc2cccc(Cc3ccccc3)c2[nH]1 | 425.2
- C-C: Clc1cc2ccc[c]c2[nH]1 + [CH2]c1ccccc1 | 394.4
- C-C: [CH2]c1cccc2cc(Cl)[nH]c12 + [c]1ccccc1 | 384.0
- C-H: Clc1[c]c2cccc(Cc3ccccc3)c2[nH]1 + [H] | 506.5
- C-H: Clc1cc2[c]ccc(Cc3ccccc3)c2[nH]1 + [H] | 474.7
- C-H: Clc1cc2c[c]cc(Cc3ccccc3)c2[nH]1 + [H] | 472.8
- C-H: Clc1cc2cc[c]c(Cc3ccccc3)c2[nH]1 + [H] | 473.1
- C-H: Clc1cc2cccc([CH]c3ccccc3)c2[nH]1 + [H] | 351.8
- C-H: Clc1cc2cccc(Cc3[c]cccc3)c2[nH]1 + [H] | 471.0
- C-H: Clc1cc2cccc(Cc3c[c]ccc3)c2[nH]1 + [H] | 471.1
- C-H: Clc1cc2cccc(Cc3cc[c]cc3)c2[nH]1 + [H] | 472.9
- N-H: ClC1=Cc2cccc(Cc3ccccc3)c2[N]1 + [H] | 376.8

O=COCc1nnnc(NO)c1SCS:

- C-O: [CH]=O + [O]Cc1nnnc(NO)c1SCS | 417.5
- C-O: [O]C=O + [CH2]c1nnnc(NO)c1SCS | 333.0
- C-C: [CH2]OC=O + ONc1nnn[c]c1SCS | 415.3
- C-N: O=COCc1nnn[c]c1SCS + [NH]O | 360.2
- N-O: [NH]c1nnnc(COC=O)c1SCS + [OH] | 233.7
- C-S: O=COCc1[c]c(NO)nnn1 + [S]CS | 366.9
- C-S: O=COCc1nnnc(NO)c1[S] + [CH2]S | 248.3
- C-S: [CH2]Sc1c(COC=O)nnnc1NO + [SH] | 296.1
- C-H: O=[C]OCc1nnnc(NO)c1SCS + [H] | 419.3
- C-H: O=CO[CH]c1nnnc(NO)c1SCS + [H] | 372.9
- N-H: O=COCc1nnnc([N]O)c1SCS + [H] | 329.6
- O-H: [O]Nc1nnnc(COC=O)c1SCS + [H] | 339.3
- C-H: O=COCc1nnnc(NO)c1S[CH]S + [H] | 371.8
- S-H: O=COCc1nnnc(NO)c1SC[S] + [H] | 364.7